# Acidities (computed, isolated molecules, 298.15 K, ±2 kJ/mol)

## O=C1C=CC=CC1CO

ion formed,atom,deprotonation enthalpy (kJ/mol)
O=c1cccc[c-]1CO,C,1341.1

## O=C1C=CC=CC1S

ion formed,atom,deprotonation enthalpy (kJ/mol)
O=c1cccc[c-]1S,C,1329.3
O=C1C=CC=CC1[S-],S,1423.2